**Proton affinities of NCc1cc(Cl)no1, calculated (gas phase, 298.15 K, ±0.02 eV)**

ion formed: atom; proton affinity (eV)
[NH3+]Cc1cc(Cl)no1: N; 9.029
NCc1cc(Cl)[nH+]o1: N; 8.927